Conformers, computed (isolated molecules, atoms numbered as in the SMILES, hydrogens last, ±0.4 kJ/mol):

**C=C/C=C(\Cc1ccccc1)C(=O)COC**

conformer,shape,energy above the lowest (kJ/mol)
1,C1-C2-C3-C4 -178°; C3-C4-C5-C6 104°; C4-C5-C6-C7 100°; C3-C4-C12-O13 163°; C4-C12-C14-O15 -45°,0.00
2,C1-C2-C3-C4 179°; C3-C4-C5-C6 -100°; C4-C5-C6-C7 69°; C3-C4-C12-O13 -180°; C4-C12-C14-O15 -60°,4.93
3,C1-C2-C3-C4 -180°; C3-C4-C5-C6 -85°; C4-C5-C6-C7 110°; C3-C4-C12-O13 173°; C4-C12-C14-O15 -57°,8.54
4,C1-C2-C3-C4 -179°; C3-C4-C5-C6 -75°; C4-C5-C6-C7 138°; C3-C4-C12-O13 -173°; C4-C12-C14-O15 58°,9.89
5,C1-C2-C3-C4 -180°; C3-C4-C5-C6 103°; C4-C5-C6-C7 -37°; C3-C4-C12-O13 -6°; C4-C12-C14-O15 176°,11.64

**CC(C)(C)[C@H]1N[C@H]2[C@H](CC[C@H]2S)[C@H]1N**

conformer,shape,energy above the lowest (kJ/mol)
1,C1-C2-C5-N6 73°; C10-C11-S12-H33 78°; C8-C13-N14-H35 -173°,0.00
2,C1-C2-C5-N6 -50°; C10-C11-S12-H33 -179°; C8-C13-N14-H35 71°,4.56
3,C1-C2-C5-N6 -173°; C10-C11-S12-H33 148°; C8-C13-N14-H35 56°,6.29
4,C1-C2-C5-N6 -175°; C10-C11-S12-H33 -48°; C8-C13-N14-H35 71°,8.62

**CC(C)(C)[C@H]1N[C@H]2[C@H](CC[C@H]2S)[C@@H]1N**

conformer,shape,energy above the lowest (kJ/mol)
1,C1-C2-C5-N6 169°; C10-C11-S12-H33 -178°; C8-C13-N14-H35 57°,0.00
2,C1-C2-C5-N6 -60°; C10-C11-S12-H33 52°; C8-C13-N14-H35 -74°,2.27
3,C1-C2-C5-N6 49°; C10-C11-S12-H33 147°; C8-C13-N14-H35 57°,3.67
4,C1-C2-C5-N6 -65°; C10-C11-S12-H33 -71°; C8-C13-N14-H35 -73°,6.69
5,C1-C2-C5-N6 176°; C10-C11-S12-H33 54°; C8-C13-N14-H35 65°,6.86

**CC(C)(C)[C@H]1N[C@H]2[C@@H](CC[C@@H]2S)[C@H]1N**

conformer,shape,energy above the lowest (kJ/mol)
1,C1-C2-C5-N6 66°; C10-C11-S12-H33 178°; C8-C13-N14-H35 -177°,0.00
2,C1-C2-C5-N6 180°; C10-C11-S12-H33 64°; C8-C13-N14-H35 -67°,2.98
3,C1-C2-C5-N6 -178°; C10-C11-S12-H33 61°; C8-C13-N14-H35 -64°,6.77
4,C1-C2-C5-N6 -179°; C10-C11-S12-H33 -172°; C8-C13-N14-H35 176°,6.97

**CCO/C(=C/[C@]12CCCC[C@@H]1CCO2)c1cc(C(N)=O)ccn1**

conformer,shape,energy above the lowest (kJ/mol)
1,C1-C2-O3-C4 178°; C2-O3-C4-C5 3°; C4-C5-C6-C7 -100°; O3-C4-C15-C16 -108°; C16-C17-C18-N19 -160°; C5 on C6 axial; O14 on C6 equatorial; C12 on C11 equatorial,0.00
2,C1-C2-O3-C4 -176°; C2-O3-C4-C5 -122°; C4-C5-C6-C7 -93°; O3-C4-C15-C16 48°; C16-C17-C18-N19 19°; C5 on C6 axial; O14 on C6 equatorial; C12 on C11 equatorial,5.94
3,C1-C2-O3-C4 -65°; C2-O3-C4-C5 131°; C4-C5-C6-C7 -101°; O3-C4-C15-C16 -96°; C16-C17-C18-N19 -24°; C5 on C6 axial; O14 on C6 equatorial; C12 on C11 equatorial,7.32
4,C1-C2-O3-C4 -173°; C2-O3-C4-C5 -125°; C4-C5-C6-C7 -94°; O3-C4-C15-C16 50°; C16-C17-C18-N19 -161°; C5 on C6 axial; O14 on C6 equatorial; C12 on C11 equatorial,7.77
5,C1-C2-O3-C4 176°; C2-O3-C4-C5 -140°; C4-C5-C6-C7 -105°; O3-C4-C15-C16 -123°; C16-C17-C18-N19 -158°; C5 on C6 axial; O14 on C6 equatorial; C12 on C11 equatorial,7.81